Computed proton affinities (isolated molecules, 298.15 K, ±3 kJ/mol):

CC(C)(C)c1cccc2cc(S(C)(=O)=O)[nH]c12:

ion formed,atom,proton affinity (kJ/mol)
CC(C)(C)c1cccc2cc(S(C)(=O)=[OH+])[nH]c12,O,832

CC(C)(C)c1cccc2cc(S)[nH]c12:

ion formed,atom,proton affinity (kJ/mol)
CC(C)(C)c1cccc2cc([SH2+])[nH]c12,S,783